# Calculated geometry (isolated molecules, Å, at the energy minimum)

## O=[N+]([O-])c1ccc(C/C(O)=C\[C@H]2CO2)cc1, C11H11NO4

Rotational constants (GHz): 1.073, 0.267, 0.228

27
C11H11NO4
H -0.133 -1.858 3.528
H 1.588 2.869 1.193
H -0.806 -0.916 -1.282
H -1.657 1.837 0.944
C -1.030 1.326 0.212
O 0.223 -4.196 3.201
C 0.809 2.528 -1.066
C 0.917 1.171 -3.246
H -0.328 -3.243 -0.504
C -0.205 -2.649 1.545
H 1.707 3.135 -1.000
C -0.282 -1.633 2.484
H -0.615 0.463 2.759
O -0.399 1.058 -2.698
C -0.555 -0.346 2.044
C 0.340 2.255 -2.444
H 0.954 1.261 -4.323
C -0.748 -0.080 0.688
H -0.041 3.110 -2.994
H 1.652 0.524 -2.784
C -0.392 -2.420 0.191
H -1.554 1.297 -0.737
O 0.158 -4.892 1.151
N 0.080 -4.015 2.000
O 0.749 2.413 1.301
C 0.229 2.126 0.069
C -0.662 -1.126 -0.231

## O=[N+]([O-])c1ccc(C/C(O)=C/S)cc1, C9H9NO3S

Rotational constants (GHz): 1.352, 0.253, 0.239

23
C9H9NO3S
H -1.095 2.027 0.335
N 2.174 0.706 3.279
C -0.521 1.215 0.760
O -2.200 -0.631 -3.029
H 0.771 0.152 -1.711
O 2.312 1.865 3.642
C 0.038 -0.079 -2.467
H -2.228 -1.354 -0.576
S 0.502 0.015 -4.167
H 0.626 2.491 2.075
H -1.792 -0.592 -3.908
H -2.588 0.355 -0.682
C -0.007 -1.131 0.885
H 1.543 -1.672 2.290
H -0.182 -2.147 0.556
C 0.957 -0.880 1.850
H 1.040 -1.207 -4.287
C 0.436 1.488 1.728
O 2.819 -0.240 3.707
C -1.234 -0.346 -2.132
C 1.160 0.430 2.254
C -1.776 -0.373 -0.733
C -0.754 -0.091 0.330

## O=[N+]([O-])c1ccc(C/C(O)=C\S)cc1, C9H9NO3S

Rotational constants (GHz): 1.319, 0.282, 0.247

23
C9H9NO3S
C -1.117 0.425 1.086
C 1.653 0.614 1.343
C -1.085 -0.766 -1.991
O 2.670 0.478 3.847
O -2.128 -1.426 -1.415
C -0.299 -1.332 -2.918
H -2.151 -2.331 -1.739
H -1.139 0.248 3.240
H -0.339 1.211 -2.098
H 0.772 -0.443 -4.816
S 1.155 -0.564 -3.538
C -0.543 0.365 2.348
C -0.325 0.581 -0.051
H 2.721 0.687 1.471
C -0.948 0.612 -1.426
H -0.497 -2.350 -3.235
H -2.190 0.346 0.982
H 1.678 0.792 -0.790
N 1.452 0.400 3.782
O 0.710 0.273 4.746
H -1.946 1.048 -1.370
C 1.060 0.673 0.090
C 0.836 0.461 2.452